Computed enthalpies of homolysis (isolated molecules, 298.15 K, ±0.019 eV):

[O-][N+]#CC(F)F

| bond | radicals formed | enthalpy of homolysis (eV) |
| --- | --- | --- |
| C-F | [O-][N+]#C[CH]F + fluorine atom, [F] | 4.505 |
| C-H | [O-][N+]#C[C](F)F + hydrogen atom, [H] | 4.080 |
| C-C | [C]#[N+][O-] + F[CH]F | 3.945 |

[O-][N+]#CC1CCC1

| bond | radicals formed | enthalpy of homolysis (eV) |
| --- | --- | --- |
| C-H | [O-][N+]#CC1[CH]CC1 + hydrogen atom, [H] | 4.408 |
| C-H | [O-][N+]#CC1C[CH]C1 + hydrogen atom, [H] | 4.367 |
| C-C | [C]#[N+][O-] + [CH]1CCC1 | 4.252 |
| C-H | [O-][N+]#C[C]1CCC1 + hydrogen atom, [H] | 3.772 |

[O-][N+]#CCCO

| bond | radicals formed | enthalpy of homolysis (eV) |
| --- | --- | --- |
| O-H | [O]CCC#[N+][O-] + hydrogen atom, [H] | 4.600 |
| C-C | [C]#[N+][O-] + [CH2]CO | 4.195 |
| C-H | [O-][N+]#CC[CH]O + hydrogen atom, [H] | 4.182 |
| C-O | [CH2]CC#[N+][O-] + hydroxyl radical, [OH] | 4.141 |
| C-H | [O-][N+]#C[CH]CO + hydrogen atom, [H] | 3.821 |
| C-C | [CH2]C#[N+][O-] + [CH2]O | 3.192 |

[O-][N+]#CS

| bond | radicals formed | enthalpy of homolysis (eV) |
| --- | --- | --- |
| C-S | [C]#[N+][O-] + sulfanyl radical, [SH] | 3.350 |
| S-H | [O-][N+]#C[S] + hydrogen atom, [H] | 3.073 |

[O-][N+]#C[SiH3]

| bond | radicals formed | enthalpy of homolysis (eV) |
| --- | --- | --- |
| C-Si | [C]#[N+][O-] + [SiH3] | 4.516 |
| Si-H | [O-][N+]#C[SiH2] + hydrogen atom, [H] | 3.921 |

[O-][N+]#Cc1ccccc1

| bond | radicals formed | enthalpy of homolysis (eV) |
| --- | --- | --- |
| C-H | [O-][N+]#Cc1[c]cccc1 + hydrogen atom, [H] | 4.959 |
| C-H | [O-][N+]#Cc1cc[c]cc1 + hydrogen atom, [H] | 4.912 |
| C-H | [O-][N+]#Cc1c[c]ccc1 + hydrogen atom, [H] | 4.908 |
| C-C | [C]#[N+][O-] + phenyl radical, [c]1ccccc1 | 4.805 |

[O-][N+]#Cc1ccco1

| bond | radicals formed | enthalpy of homolysis (eV) |
| --- | --- | --- |
| C-H | [O-][N+]#Cc1[c]cco1 + hydrogen atom, [H] | 5.243 |
| C-H | [O-][N+]#Cc1c[c]co1 + hydrogen atom, [H] | 5.221 |
| C-H | [O-][N+]#Cc1cc[c]o1 + hydrogen atom, [H] | 5.214 |
| C-C | [C]#[N+][O-] + [c]1ccco1 | 5.065 |

[O-][N+]#Cc1cccs1

| bond | radicals formed | enthalpy of homolysis (eV) |
| --- | --- | --- |
| C-H | [O-][N+]#Cc1cc[c]s1 + hydrogen atom, [H] | 5.103 |
| C-H | [O-][N+]#Cc1[c]ccs1 + hydrogen atom, [H] | 5.072 |
| C-H | [O-][N+]#Cc1c[c]cs1 + hydrogen atom, [H] | 5.033 |
| C-C | [C]#[N+][O-] + [c]1cccs1 | 4.977 |